## Calculated conformers of CS(=O)(=O)C/C=C/O (gas phase, atoms numbered as in the SMILES, hydrogens last, ±0.1 kcal/mol)

conformer	shape	ΔE (kcal/mol)
1	C1-S2-C5-C6 65°; S2-C5-C6-C7 -118°; C6-C7-O8-H16 -1°	0.00
2	C1-S2-C5-C6 175°; S2-C5-C6-C7 106°; C6-C7-O8-H16 4°	1.21
3	C1-S2-C5-C6 61°; S2-C5-C6-C7 -117°; C6-C7-O8-H16 177°	1.43
4	C1-S2-C5-C6 -56°; S2-C5-C6-C7 -87°; C6-C7-O8-H16 0°	1.47
5	C1-S2-C5-C6 -175°; S2-C5-C6-C7 -99°; C6-C7-O8-H16 -177°	2.47

16
CS(=O)(=O)C/C=C/O conformer 1, 0.00 kcal/mol
C 1.9607 0.0915 0.4194
S 1.2205 -0.7139 -0.9670
O 1.2063 0.2132 -2.0621
O 1.8382 -1.9986 -1.1194
C -0.4698 -0.9862 -0.4615
C -1.2217 0.2823 -0.2562
C -1.7242 0.6178 0.9324
O -2.4164 1.7467 1.2214
H 1.9256 -0.5715 1.2795
H 1.4435 1.0261 0.6129
H 2.9918 0.2772 0.1281
H -0.4394 -1.6066 0.4336
H -0.8684 -1.5860 -1.2822
H -1.3365 0.9375 -1.1112
H -1.6270 -0.0162 1.8032
H -2.4834 2.2867 0.4292

16
CS(=O)(=O)C/C=C/O conformer 2, 1.21 kcal/mol
C -1.2441 -0.6884 -2.2622
S -0.0993 -0.9006 -0.9326
O -0.4064 -2.1377 -0.2735
O 1.2188 -0.6663 -1.4443
C -0.5166 0.4329 0.1869
C 0.2934 0.3071 1.4308
C 1.3198 1.1218 1.6769
O 2.1393 1.0727 2.7528
H -1.0147 -1.4750 -2.9768
H -1.0895 0.2866 -2.7158
H -2.2577 -0.8021 -1.8888
H -1.5866 0.3504 0.3787
H -0.3084 1.3627 -0.3413
H 0.0574 -0.5069 2.1045
H 1.5911 1.9283 1.0105
H 1.9036 0.3146 3.2943

16
CS(=O)(=O)C/C=C/O conformer 3, 1.43 kcal/mol
C 1.3346 0.3164 1.4312
S 0.1829 -1.0226 1.4363
O 0.8535 -2.1825 0.9249
O -0.4492 -1.0647 2.7228
C -1.0558 -0.5367 0.2452
C -0.5054 -0.3627 -1.1264
C -0.5322 0.8172 -1.7422
O -0.0148 0.9836 -2.9897
H 0.8331 1.2244 1.7541
H 1.7575 0.4222 0.4371
H 2.1039 0.0360 2.1467
H -1.5270 0.3675 0.6295
H -1.7763 -1.3547 0.3091
H -0.0654 -1.2197 -1.6170
H -0.9687 1.6951 -1.2792
H -0.1709 1.8814 -3.2824

16
CS(=O)(=O)C/C=C/O conformer 4, 1.47 kcal/mol
C 0.0298 0.0231 -2.1182
S 1.2960 0.2147 -0.9018
O 2.4940 -0.3960 -1.4012
O 1.3079 1.5878 -0.4890
C 0.7291 -0.7751 0.4783
C -0.6260 -0.4061 0.9785
C -0.7989 0.5471 1.8960
O -1.9821 0.9704 2.3974
H 0.3468 0.6201 -2.9698
H -0.9069 0.4017 -1.7197
H -0.0417 -1.0244 -2.3979
H 1.5085 -0.6008 1.2213
H 0.7938 -1.8130 0.1568
H -1.4852 -0.9155 0.5574
H 0.0316 1.0863 2.3292
H -2.6967 0.4797 1.9828